Distorted molecules: calculated positions (bohr), displacements from the relaxed shape (bohr), forces (hartree/bohr, ±0.00018) and work on the way back, half of force times distance (hartree); atoms in the order of the SMILES, hydrogens last

## CSc1cccc(F)c1

C1: at (-5.286, 0.863, 0.319); moved by (0.151, 0.222, -0.323); force (-0.0821, -0.1062, 0.0651); work (0.0285)
S2: at (-3.260, -1.607, 2.211); moved by (0.089, -0.006, 0.114); force (-0.0795, 0.0304, -0.0094); work (0.0042)
C3: at (-0.650, -0.537, 0.949); moved by (-0.243, 0.281, 0.171); force (0.0824, -0.0748, 0.0379); work (0.0173)
C4: at (1.592, -2.094, 1.657); moved by (-0.067, 0.194, 0.126); force (0.0523, -0.0498, 0.0081); work (0.0061)
C5: at (4.039, -1.661, 0.600); moved by (-0.009, 0.123, 0.013); force (-0.0244, -0.0350, 0.0532); work (0.0017)
C6: at (4.442, 0.306, -1.116); moved by (0.000, 0.127, 0.006); force (0.2374, -0.1326, 0.0772); work (0.0082)
C7: at (2.782, 1.411, -2.014); moved by (0.409, -0.184, -0.183); force (-0.3598, 0.1606, -0.0478); work (0.0840)
F8: at (2.647, 3.342, -3.633); moved by (-0.048, -0.161, -0.156); force (0.0199, -0.0055, -0.0071); work (-0.0005)
C9: at (-0.057, 1.149, -0.676); moved by (-0.013, -0.005, 0.252); force (0.0481, 0.1289, -0.1555); work (0.0202)
H10: at (-7.457, 0.268, 1.191); moved by (-0.153, 0.047, -0.198); force (0.0623, 0.0285, -0.0257); work (0.0016)
H11: at (-5.352, 0.415, -1.607); moved by (0.116, -0.002, -0.208); force (0.0063, -0.0094, -0.0262); work (-0.0031)
H12: at (-4.710, 2.646, 0.688); moved by (0.224, 0.077, -0.456); force (0.0150, 0.0538, 0.0179); work (0.0003)
H13: at (1.458, -4.072, 2.943); moved by (0.079, -0.253, 0.089); force (-0.0035, 0.0632, -0.0343); work (0.0097)
H14: at (5.789, -2.742, 1.167); moved by (0.158, 0.186, -0.020); force (-0.0308, 0.0073, -0.0034); work (0.0017)
H15: at (6.146, 0.770, -2.020); moved by (-0.140, 0.161, -0.138); force (0.0393, -0.0068, 0.0015); work (0.0034)
H16: at (-1.198, 2.780, -1.959); moved by (0.368, 0.430, -0.389); force (0.0171, -0.0525, 0.0486); work (0.0176)

Sum of the work: 0.2008 hartree. Energy above the relaxed shape: 0.1999 hartree

## C=C[C@H](CC#N)O/C=C\CO

C1: at (0.003, -0.177, 5.486); moved by (0.010, -0.049, -0.017); force (-0.0212, 0.0128, 0.0228); work (0.0006)
C2: at (1.909, -1.072, 4.189); moved by (-0.009, -0.024, 0.011); force (0.0227, -0.0079, -0.0225); work (0.0001)
C3: at (1.793, -1.775, 1.405); moved by (0.021, 0.028, -0.054); force (-0.0010, -0.0044, 0.0390); work (0.0011)
C4: at (3.567, -0.208, -0.115); moved by (0.008, -0.023, 0.063); force (-0.0271, 0.0222, -0.0565); work (0.0021)
C5: at (2.541, 2.393, -0.516); moved by (-0.023, 0.025, 0.001); force (0.0142, -0.0271, 0.0087); work (0.0005)
N6: at (1.705, 4.362, -0.883); moved by (0.008, 0.022, -0.013); force (-0.0065, 0.0141, -0.0035); work (-0.0002)
O7: at (-0.701, -1.522, 0.619); moved by (0.050, 0.037, -0.009); force (-0.0058, -0.0087, -0.0088); work (0.0003)
C8: at (-1.079, -2.335, -1.813); moved by (0.044, -0.072, 0.028); force (-0.0277, 0.0370, -0.0191); work (0.0022)
C9: at (-2.546, -0.950, -3.399); moved by (0.025, -0.031, -0.002); force (0.0016, -0.0093, 0.0046); work (-0.0002)
C10: at (-3.862, 1.484, -2.748); moved by (-0.016, -0.033, -0.036); force (0.0066, 0.0122, 0.0183); work (0.0006)
O11: at (-3.077, 3.565, -4.220); moved by (-0.044, 0.028, 0.059); force (-0.0645, -0.0241, -0.0382); work (0.0000)
H12: at (0.218, 0.344, 7.469); moved by (-0.020, -0.058, 0.009); force (0.0012, -0.0026, -0.0065); work (0.0000)
H13: at (-1.866, 0.117, 4.695); moved by (-0.015, 0.013, 0.032); force (0.0047, -0.0026, -0.0022); work (0.0001)
H14: at (3.786, -1.296, 5.013); moved by (0.023, -0.022, -0.028); force (-0.0054, 0.0003, 0.0009); work (0.0001)
H15: at (2.468, -3.707, 1.261); moved by (0.081, 0.065, 0.010); force (-0.0024, -0.0098, -0.0032); work (0.0004)
H16: at (5.366, -0.112, 0.678); moved by (-0.057, -0.017, -0.012); force (0.0307, 0.0012, 0.0140); work (0.0010)
H17: at (3.720, -1.005, -2.088); moved by (-0.044, 0.014, -0.037); force (0.0015, 0.0063, 0.0203); work (0.0004)
H18: at (-0.165, -4.025, -2.411); moved by (0.039, -0.014, -0.010); force (0.0070, -0.0129, 0.0003); work (-0.0002)
H19: at (-2.920, -1.609, -5.311); moved by (-0.081, 0.022, -0.017); force (0.0056, -0.0041, 0.0047); work (0.0003)
H20: at (-3.543, 1.980, -0.762); moved by (-0.018, 0.034, -0.040); force (-0.0017, -0.0065, -0.0004); work (0.0001)
H21: at (-5.889, 1.446, -3.045); moved by (-0.015, 0.105, -0.033); force (-0.0023, -0.0105, -0.0006); work (0.0005)
H22: at (-1.578, 4.126, -3.659); moved by (-0.115, -0.025, -0.063); force (0.0698, 0.0245, 0.0279); work (0.0052)

Sum of the work: 0.0151 hartree. Energy above the relaxed shape: 0.0147 hartree

## C[Si](C)(C)C/C(O)=C\CC(=O)O

C1: at (4.014, 3.511, -1.781); moved by (0.233, 0.062, 0.048); force (-0.0869, -0.0212, -0.0128); work (0.0111)
Si2: at (2.794, 0.257, -0.808); moved by (0.013, 0.046, 0.045); force (-0.0101, 0.0069, -0.0002); work (-0.0001)
C3: at (2.335, 0.086, 2.816); moved by (-0.157, 0.046, 0.160); force (0.0776, -0.0992, -0.0553); work (0.0128)
C4: at (5.180, -2.109, -1.819); moved by (0.085, 0.076, 0.186); force (0.0123, -0.0517, -0.0592); work (0.0069)
C5: at (-0.501, -0.382, -2.473); moved by (-0.084, 0.027, -0.110); force (0.0150, 0.0094, 0.0216); work (0.0017)
C6: at (-1.921, -2.430, -0.804); moved by (0.000, -0.093, 0.185); force (0.1282, 0.0151, -0.1148); work (0.0113)
O7: at (-0.864, -4.749, -0.941); moved by (-0.122, -0.106, 0.101); force (0.2444, 0.2638, -0.2660); work (0.0423)
C8: at (-4.024, -2.059, 0.113); moved by (0.073, -0.083, -0.138); force (-0.1432, -0.0222, 0.1084); work (0.0118)
C9: at (-5.281, 0.378, 0.141); moved by (0.193, -0.136, -0.201); force (-0.0849, -0.0111, 0.0877); work (0.0163)
C10: at (-4.399, 2.221, 2.089); moved by (-0.060, 0.017, -0.241); force (-0.0540, -0.1383, 0.0692); work (0.0079)
O11: at (-2.940, 3.759, 1.881); moved by (-0.091, -0.123, -0.060); force (0.0850, 0.1193, -0.0260); work (0.0104)
O12: at (-4.976, 1.301, 4.605); moved by (0.134, -0.277, -0.072); force (0.0124, 0.0499, -0.0073); work (0.0058)
H13: at (4.028, 3.546, -3.860); moved by (0.164, -0.077, 0.022); force (0.0092, 0.0069, 0.0091); work (-0.0006)
H14: at (5.577, 4.043, -0.808); moved by (-0.073, 0.141, 0.276); force (0.0555, 0.0134, 0.0183); work (-0.0014)
H15: at (2.483, 4.803, -1.072); moved by (0.031, -0.055, 0.048); force (0.0109, -0.0064, -0.0118); work (-0.0001)
H16: at (1.763, -2.006, 3.196); moved by (-0.044, -0.196, -0.061); force (0.0056, 0.0404, 0.0000); work (0.0041)
H17: at (1.126, 1.394, 3.372); moved by (-0.059, -0.083, 0.026); force (-0.0536, 0.0568, 0.0350); work (0.0003)
H18: at (4.356, 0.306, 3.457); moved by (0.032, -0.053, -0.088); force (-0.0242, 0.0021, 0.0039); work (0.0006)
H19: at (5.618, -2.074, -4.257); moved by (0.284, -0.011, -0.208); force (-0.0163, 0.0014, 0.0732); work (0.0099)
H20: at (7.088, -1.948, -0.969); moved by (0.142, -0.042, 0.170); force (-0.0115, 0.0029, -0.0027); work (0.0011)
H21: at (4.499, -4.204, -1.425); moved by (0.049, -0.116, 0.129); force (0.0127, 0.0425, -0.0088); work (0.0027)
H22: at (-0.170, -1.047, -4.461); moved by (-0.085, 0.013, -0.164); force (-0.0063, 0.0032, 0.0198); work (0.0013)
H23: at (-1.386, 1.646, -2.508); moved by (0.049, 0.269, -0.065); force (0.0082, -0.0440, 0.0018); work (0.0058)
H24: at (-1.602, -5.600, -0.070); moved by (0.174, 0.246, 0.086); force (-0.2294, -0.2755, 0.2718); work (0.0422)
H25: at (-5.059, -3.617, 1.354); moved by (-0.154, -0.080, 0.050); force (0.0257, 0.0308, -0.0301); work (0.0040)
H26: at (-7.398, 0.090, 0.754); moved by (0.058, -0.105, -0.035); force (0.0364, 0.0028, -0.0203); work (-0.0013)
H27: at (-5.224, 1.348, -1.447); moved by (0.126, -0.159, 0.003); force (0.0007, 0.0381, -0.0823); work (0.0031)
H28: at (-4.151, 2.670, 5.693); moved by (0.064, -0.012, -0.127); force (-0.0193, -0.0360, -0.0224); work (-0.0010)

Sum of the work: 0.2090 hartree. Energy above the relaxed shape: 0.1961 hartree

## C=CCCC(=O)O/N=C/C(F)(F)F

C1: at (-1.446, 7.630, -0.006); moved by (-0.225, 0.052, 0.159); force (0.1062, -0.0829, -0.1571); work (0.0266)
C2: at (0.288, 5.581, 0.054); moved by (0.010, 0.009, -0.033); force (-0.0399, 0.0443, 0.0146); work (0.0002)
C3: at (0.842, 4.242, 2.560); moved by (0.085, -0.017, 0.010); force (-0.1900, 0.0490, -0.0301); work (0.0086)
C4: at (-0.272, 1.645, 2.626); moved by (0.024, 0.070, 0.041); force (-0.0517, -0.0236, -0.0192); work (0.0018)
C5: at (1.069, -0.165, 0.945); moved by (0.015, -0.034, 0.190); force (0.0346, -0.0185, -0.0517); work (0.0043)
O6: at (3.102, 0.131, -0.172); moved by (0.049, -0.085, 0.040); force (-0.0627, -0.0090, 0.0402); work (0.0003)
O7: at (-0.497, -2.419, 0.532); moved by (-0.082, -0.154, 0.155); force (0.0453, 0.0686, 0.0226); work (0.0054)
N8: at (0.884, -4.156, -1.023); moved by (0.110, -0.122, 0.161); force (0.1710, 0.2245, 0.0594); work (-0.0005)
C9: at (-0.571, -5.651, -1.269); moved by (0.133, 0.238, 0.257); force (-0.1697, -0.3191, -0.1357); work (0.0667)
C10: at (0.318, -8.084, -3.147); moved by (0.119, -0.043, -0.009); force (-0.0889, 0.0134, -0.0035); work (0.0056)
F11: at (2.381, -7.691, -4.315); moved by (-0.117, 0.009, -0.273); force (0.0177, -0.0102, -0.0076); work (0.0000)
F12: at (-1.740, -8.741, -5.164); moved by (-0.357, -0.371, -0.081); force (0.0510, 0.0336, 0.0462); work (0.0172)
F13: at (0.149, -10.178, -1.802); moved by (-0.032, 0.002, -0.011); force (0.0221, 0.0001, 0.0019); work (0.0004)
H14: at (-2.015, 8.416, 1.550); moved by (0.165, 0.017, 0.105); force (-0.0409, 0.0476, 0.0815); work (-0.0013)
H15: at (-1.434, 8.498, -2.147); moved by (0.087, 0.041, -0.163); force (-0.0147, -0.0139, 0.0649); work (0.0062)
H16: at (1.162, 4.913, -1.719); moved by (-0.059, 0.117, -0.163); force (-0.0060, 0.0023, 0.0138); work (0.0008)
H17: at (-0.199, 5.322, 4.132); moved by (-0.088, -0.004, 0.050); force (0.0252, -0.0115, -0.0213); work (0.0016)
H18: at (2.529, 3.895, 2.858); moved by (-0.257, -0.279, -0.051); force (0.1711, -0.0124, 0.0323); work (0.0211)
H19: at (-0.151, 0.920, 4.473); moved by (-0.077, 0.194, 0.019); force (0.0074, -0.0122, 0.0280); work (0.0012)
H20: at (-2.423, 1.412, 2.276); moved by (-0.112, -0.141, 0.119); force (0.0349, 0.0117, -0.0024); work (0.0029)
H21: at (-2.472, -6.191, -0.975); moved by (0.113, -0.160, -0.250); force (-0.0217, 0.0181, 0.0232); work (0.0056)

Sum of the work: 0.1749 hartree. Energy above the relaxed shape: 0.1774 hartree